Molecules in contact, computed (isolated molecules, best geometry found, against the relaxed molecules far apart, ±0.4 kJ/mol)

pair,binding energy (kJ/mol),closest contact
C=CC[C@@H]1CS1 with CNC,15.2,H···H 2.42 Å
CC(N)=S with C#C,18.7,H···C 2.39 Å
O=C(O)CNO with c1ccoc1,20.8,H···O 1.85 Å